**Bonds broken and formed (computed, gas phase, 298.15 K, bond dissociation enthalpies in kJ/mol, ±3 kJ/mol)**

O=C1OC([N+](=O)[O-])CC1C(F)(F)F + S (hydrogen sulfide) → O=C1OC([N+](=O)[O-])CC1S + FC(F)F (fluoroform); broken C-C in O=C1OC([N+](=O)[O-])CC1C(F)(F)F 380.4, S-H in S (hydrogen sulfide) 380.5; formed C-S in O=C1OC([N+](=O)[O-])CC1S 284.6, C-H in FC(F)F (fluoroform) 446.1; ΔH 760.9 - 730.7 = 30.2 kJ/mol

O=C1OC([N+](=O)[O-])CC1O + CCl (chloromethane) → C[N+](=O)[O-] (nitromethane) + O=C1OC(Cl)CC1O; broken N-C in O=C1OC([N+](=O)[O-])CC1O 244.1, C-Cl in CCl (chloromethane) 349.7; formed N-C in C[N+](=O)[O-] (nitromethane) 253.2, C-Cl in O=C1OC(Cl)CC1O 348.1; ΔH 593.8 - 601.3 = -7.5 kJ/mol

O=C1OC([N+](=O)[O-])CC1c1ccccc1 + O (water) → Oc1ccccc1 (phenol) + O=C1CCC([N+](=O)[O-])O1; broken C-C in O=C1OC([N+](=O)[O-])CC1c1ccccc1 408.8, O-H in O (water) 496.4; formed C-O in Oc1ccccc1 (phenol) 465.9, C-H in O=C1CCC([N+](=O)[O-])O1 402.6; ΔH 905.2 - 868.5 = 36.7 kJ/mol

O=C1OC(c2ccccc2)CC1C(F)(F)F + C (methane) → CC1CC(C(F)(F)F)C(=O)O1 + c1ccccc1 (benzene); broken C-C in O=C1OC(c2ccccc2)CC1C(F)(F)F 426.5, C-H in C (methane) 438.0; formed C-C in CC1CC(C(F)(F)F)C(=O)O1 379.9, C-H in c1ccccc1 (benzene) 471.0; ΔH 864.5 - 850.9 = 13.6 kJ/mol

O=C1OC(c2ccccc2)CC1CO + S (hydrogen sulfide) → O=C1OC(c2ccccc2)CC1S + CO (methanol); broken C-C in O=C1OC(c2ccccc2)CC1CO 352.9, S-H in S (hydrogen sulfide) 380.5; formed C-S in O=C1OC(c2ccccc2)CC1S 288.1, C-H in CO (methanol) 401.6; ΔH 733.4 - 689.7 = 43.7 kJ/mol